Reaction thermochemistry, calculated (isolated molecules, 298.15 K, ±0.02 eV)

| reaction | type | heat of reaction (eV) | ΔG (eV) |
| --- | --- | --- | --- |
| NC(=S)NCC(=O)O + C (methane) ⇌ CC(=O)O (acetic acid) + CNC(N)=S | exchange of groups with methane | 0.169 | 0.052 |
| NC(=S)NCCO + ClCl (chlorine) ⇌ NC(=S)NC(Cl)CO + Cl (hydrogen chloride) | chlorination of a saturated carbon | -1.400 | -1.381 |
| NC(=S)NCCl + ClCl (chlorine) ⇌ NC(=S)NC(Cl)Cl + Cl (hydrogen chloride) | chlorination of a saturated carbon | -1.080 | -1.072 |
| NC(=S)NCF + ClCl (chlorine) ⇌ NC(=S)NC(F)Cl + Cl (hydrogen chloride) | chlorination of a saturated carbon | -1.209 | -1.200 |
| NC(=S)NCO + ClCl (chlorine) ⇌ NC(=S)NC(O)Cl + Cl (hydrogen chloride) | chlorination of a saturated carbon | -1.260 | -1.237 |